A distorted molecule: calculated positions (Å) and forces (eV/Å, ±0.009); atoms in the order of the SMILES, hydrogens last

# O=C(O)/C=N\OC(=O)COC(F)(F)F

Energy above the relaxed shape: 0.346 eV

Positions:
O1 -2.373 -1.718 0.813
C2 -1.642 -2.504 1.357
O3 -1.992 -3.483 2.158
C4 -0.187 -2.682 1.132
N5 0.652 -1.911 0.503
O6 0.025 -0.752 0.013
C7 0.883 0.074 -0.594
O8 2.083 -0.097 -0.741
C9 0.060 1.243 -1.173
O10 0.873 2.219 -1.742
C11 1.248 3.206 -0.998
F12 2.104 3.990 -1.654
F13 1.786 2.825 0.175
F14 0.202 4.007 -0.657
H15 -2.984 -3.351 2.288
H16 0.296 -3.549 1.536
H17 -0.541 1.641 -0.392
H18 -0.576 0.834 -1.917

Forces:
O1 -0.016 -0.118 0.512
C2 0.750 0.485 -1.490
O3 -2.984 -0.277 1.252
C4 1.497 1.603 -1.019
N5 -0.900 -0.669 0.625
O6 -0.618 -0.626 0.547
C7 2.954 0.417 -1.253
O8 -2.490 0.470 0.387
C9 0.897 -0.932 1.075
O10 0.169 -1.112 -1.837
C11 0.186 2.333 1.509
F12 -0.200 -0.764 0.278
F13 0.072 0.061 -0.441
F14 0.133 -0.263 -0.033
H15 1.640 -0.497 -0.078
H16 0.014 -0.336 0.126
H17 -0.616 0.392 0.629
H18 -0.489 -0.169 -0.787